Tautomers, calculated (gas phase, 298.15 K, ±0.5 kcal/mol)

tautomer A: tautomer B; ΔH (A to B) (kcal/mol); ΔG (A to B) (kcal/mol); B at equilibrium (%)
C#Cc1ccc(C(=N)O)s1: C#Cc1ccc(C(N)=O)s1; -11.3; -11.7; >99
C#CC1=CCC(=N)S1: C#Cc1ccc(N)s1; -9.5; -9.4; >99
C#Cc1ccc(N=C(C)O)s1: C#Cc1ccc(NC(C)=O)s1; -10.6; -11.1; >99
C#CC1=CCC(=NC(=C)O)S1: C#Cc1ccc(NC(C)=O)s1; -32.2; -32.8; >99
C#Cc1ccc(NC(=C)O)s1: C#Cc1ccc(NC(C)=O)s1; -25.1; -25.4; >99
C#CC1=CCC(=NC(C)=O)S1: C#Cc1ccc(NC(C)=O)s1; -13.9; -14.4; >99
C=C(C)c1ccc(C(=N)O)s1: C=C(C)c1ccc(C(N)=O)s1; -12.2; -12.5; >99